## Computed conformers (gas phase, atoms numbered as in the SMILES, hydrogens last, machine-learned potential, ±0.1 kcal/mol)

### CC[C@H]1CC(=O)N(CO)C1

conformer	shape	energy above the lowest (kcal/mol)
1	C1-C2-C3-C4 66°; C5-N7-C8-O9 67°; N7-C8-O9-H21 -71°	0.00
2	C1-C2-C3-C4 -179°; C5-N7-C8-O9 67°; N7-C8-O9-H21 -71°	0.03
3	C1-C2-C3-C4 173°; C5-N7-C8-O9 -68°; N7-C8-O9-H21 71°	0.58
4	C1-C2-C3-C4 65°; C5-N7-C8-O9 -69°; N7-C8-O9-H21 67°	0.90
5	C1-C2-C3-C4 179°; C5-N7-C8-O9 -69°; N7-C8-O9-H21 66°	0.91

### CC[C@H]1CC(=O)N(O)C1

conformer	shape	energy above the lowest (kcal/mol)
1	C1-C2-C3-C4 64°; C5-N7-O8-H18 -9°; hydrogen bond O8-H···O6 2.06 Å	0.00
2	C1-C2-C3-C4 70°; C5-N7-O8-H18 9°; hydrogen bond O8-H···O6 2.07 Å	0.70
3	C1-C2-C3-C4 -60°; C5-N7-O8-H18 8°; hydrogen bond O8-H···O6 2.07 Å	0.98
4	C1-C2-C3-C4 -63°; C5-N7-O8-H18 -9°; hydrogen bond O8-H···O6 2.06 Å	1.46

### CC[C@H]1CC(=O)N([N+](=O)[O-])C1

conformer	shape	energy above the lowest (kcal/mol)
1	C1-C2-C3-C4 65°; C5-N7-N8-O9 151°	0.00
2	C1-C2-C3-C4 -179°; C5-N7-N8-O9 150°	0.01
3	C1-C2-C3-C4 175°; C5-N7-N8-O9 -154°	0.60
4	C1-C2-C3-C4 69°; C5-N7-N8-O9 -152°	0.63
5	C1-C2-C3-C4 -59°; C5-N7-N8-O9 19°	0.96

### CC[C@H]1CNC(=O)C1

conformer	shape	energy above the lowest (kcal/mol)
1	C1-C2-C3-C4 178°	0.00
2	C1-C2-C3-C4 175°	0.61
3	C1-C2-C3-C4 -58°	0.96
4	C1-C2-C3-C4 -66°	1.48

19
CC[C@H]1CNC(=O)C1 conformer 1, 0.00 kcal/mol
C 0.6316 -1.0487 -2.1619
C 0.8692 -1.0199 -0.6588
C -0.2477 -0.3228 0.0973
C -0.0501 -0.3335 1.6198
N -0.8011 0.8309 2.0440
C -0.9611 1.7700 1.0662
O -1.4335 2.8763 1.2144
C -0.4176 1.1648 -0.2177
H -0.3112 -1.5446 -2.3944
H 0.5866 -0.0403 -2.5722
H 1.4272 -1.5834 -2.6778
H 1.8120 -0.5107 -0.4411
H 0.9728 -2.0414 -0.2840
H -1.1939 -0.8265 -0.1178
H 1.0117 -0.2418 1.8704
H -0.4335 -1.2432 2.0790
H -0.9287 1.0919 3.0060
H -1.0788 1.3823 -1.0516
H 0.5462 1.6405 -0.4195

19
CC[C@H]1CNC(=O)C1 conformer 2, 0.61 kcal/mol
C 2.2494 0.0279 0.8805
C 1.2775 0.1360 -0.2857
C -0.1042 0.6378 0.1281
C -1.0123 0.8459 -1.0985
N -1.6708 -0.4383 -1.2279
C -1.6988 -1.1681 -0.0776
O -2.2823 -2.2184 0.0858
C -0.8748 -0.4044 0.9464
H 3.2278 -0.3097 0.5432
H 2.3782 0.9957 1.3662
H 1.9009 -0.6774 1.6337
H 1.6883 0.8209 -1.0310
H 1.1711 -0.8345 -0.7780
H 0.0092 1.5753 0.6732
H -1.7335 1.6500 -0.9299
H -0.4350 1.0826 -1.9916
H -2.2741 -0.6851 -1.9921
H -1.5715 0.0548 1.6492
H -0.2452 -1.0910 1.5060

19
CC[C@H]1CNC(=O)C1 conformer 3, 0.96 kcal/mol
C -1.1314 -1.4925 0.3754
C -0.3287 -1.2292 -0.8929
C 0.4790 0.0693 -0.8838
C -0.4077 1.3131 -0.6600
N -0.2565 1.5801 0.7546
C 0.8118 0.9752 1.3426
O 1.1584 1.1088 2.4975
C 1.4815 0.1301 0.2742
H -1.6653 -2.4380 0.2975
H -0.4907 -1.5453 1.2553
H -1.8670 -0.7088 0.5530
H 0.3652 -2.0562 -1.0609
H -1.0036 -1.2124 -1.7522
H 0.9886 0.1568 -1.8421
H -0.0665 2.1571 -1.2637
H -1.4497 1.1136 -0.9137
H -0.7718 2.2842 1.2521
H 2.4040 0.6387 -0.0082
H 1.7503 -0.8446 0.6754

19
CC[C@H]1CNC(=O)C1 conformer 4, 1.48 kcal/mol
C -0.4301 -1.6287 1.4177
C -0.0304 -1.6254 -0.0530
C 0.2175 -0.2511 -0.6667
C -1.0285 0.6452 -0.7508
N -0.4511 1.9728 -0.8142
C 0.8122 2.0565 -0.3052
O 1.4467 3.0769 -0.1458
C 1.2436 0.6399 0.0356
H 0.3581 -1.2246 2.0507
H -0.6265 -2.6459 1.7520
H -1.3326 -1.0460 1.5975
H 0.8740 -2.2247 -0.1762
H -0.8062 -2.1259 -0.6382
H 0.5631 -0.3992 -1.6923
H -1.6229 0.4268 -1.6367
H -1.6681 0.5300 0.1282
H -0.9880 2.8111 -0.9502
H 1.1984 0.5446 1.1217
H 2.2709 0.4678 -0.2740